# Tautomeric equilibria, computed (gas phase, 298.15 K, ±0.6 kcal/mol)

tautomer A	tautomer B	ΔH (A to B) (kcal/mol)	ΔG (A to B) (kcal/mol)	B at equilibrium (%)
NC(=O)C1CC(C(F)(F)F)OC1=O	N=C(O)C1CC(C(F)(F)F)OC1=O	13.4	13.7	<1
NC(=O)C1CC(C(F)(F)F)OC1=O	NC(=O)C1=C(O)OC(C(F)(F)F)C1	12.2	12.1	<1
NC(=O)C1CC(C(F)(F)F)OC1=O	N=C(O)C1=C(O)OC(C(F)(F)F)C1	26.2	26.6	<1
NC(=O)C1CC(C(F)(F)F)OC1=O	NC(O)=C1CC(C(F)(F)F)OC1=O	9.2	9.4	<1
FC(F)(F)c1c[nH]c(C(F)(F)F)n1	FC(F)(F)c1cnc(C(F)(F)F)[nH]1	2.4	2.5	2
CC(C)(C)CC(=O)CC(F)(F)F	CC(C)(C)C=C(O)CC(F)(F)F	10.0	9.9	<1
CC(C)(C)CC(=O)CC(F)(F)F	CC(C)(C)CC(O)=CC(F)(F)F	7.9	8.1	<1
CSC1CC(=O)N(C(F)(F)F)C1	CSC1C=C(O)N(C(F)(F)F)C1	20.7	21.1	<1
CC(=O)CC1CCC([N+](=O)[O-])CC1	CC(O)=CC1CCC([N+](=O)[O-])CC1	12.4	13.0	<1
CC(=O)CC1CCC([N+](=O)[O-])CC1	C=C(O)CC1CCC([N+](=O)[O-])CC1	12.6	13.6	<1
CC(=O)CC1CCC([N+](=O)[O-])CC1	CC(O)=CC1CCC(=[N+]([O-])O)CC1	23.2	23.5	<1
CC(=O)CC1CCC([N+](=O)[O-])CC1	CC(=O)CC1CCC(=[N+]([O-])O)CC1	12.0	11.9	<1
CC(C)(C)C1CC(S)OC1=O	CC(C)(C)C1=C(O)OC(S)C1	24.0	23.6	<1